Calculated positions (nm), relaxed molecules. Atoms in the order of the SMILES, hydrogens last

CS(=O)(=O)C1=CCC[C@H]1[SiH3]

22
CS(=O)(=O)C1=CCC[C@H]1[SiH3]
C 0.0207 0.0659 0.2718
S 0.0186 0.1599 0.1224
O 0.1552 0.1863 0.0864
O -0.0739 0.2681 0.1387
C -0.0448 0.0479 0.0044
C -0.1596 0.0691 -0.0601
C -0.1870 -0.0416 -0.1580
C -0.0509 -0.1128 -0.1687
C 0.0255 -0.0790 -0.0378
Si 0.2122 -0.0734 -0.0649
H 0.0829 -0.0220 0.2574
H -0.0812 0.0391 0.2984
H 0.0644 0.1306 0.3475
H -0.2248 0.1532 -0.0414
H -0.2227 -0.0048 -0.2540
H -0.2647 -0.1073 -0.1179
H -0.0596 -0.2201 -0.1842
H 0.0036 -0.0715 -0.2539
H 0.0060 -0.1566 0.0373
H 0.2482 0.0380 -0.1540
H 0.2863 -0.0676 0.0624
H 0.2457 -0.2011 -0.1320

C[S@](=O)[C@@H]1O[C@H]1Oc1ccccc1

23
C[S@](=O)[C@@H]1O[C@H]1Oc1ccccc1
C 0.4156 0.0046 -0.1154
S 0.3394 -0.1501 -0.0645
O 0.2609 -0.2002 -0.1795
C 0.2221 -0.0690 0.0461
O 0.1170 -0.1535 0.0912
C 0.0860 -0.0483 0.0002
O 0.0185 0.0599 0.0505
C -0.1192 0.0506 0.0478
C -0.1863 -0.0707 0.0391
C -0.3256 -0.0705 0.0382
C -0.3965 0.0486 0.0470
C -0.3274 0.1691 0.0568
C -0.1887 0.1707 0.0570
H 0.4906 -0.0208 -0.1898
H 0.4631 0.0520 -0.0297
H 0.3394 0.0689 -0.1591
H 0.2657 -0.0031 0.1205
H 0.0548 -0.0825 -0.0978
H -0.1318 -0.1639 0.0353
H -0.3783 -0.1645 0.0315
H -0.5045 0.0477 0.0465
H -0.3817 0.2623 0.0639
H -0.1331 0.2630 0.0641

C=C[C@H](O)c1ccc(C)cc1

23
C=C[C@H](O)c1ccc(C)cc1
C 0.2914 -0.0948 0.2281
C 0.2225 0.0065 0.1762
C 0.0750 0.0267 0.1932
O 0.0252 -0.0744 0.2798
C 0.0035 0.0251 0.0599
C -0.0685 0.1356 0.0157
C -0.1359 0.1322 -0.1062
C -0.1330 0.0183 -0.1861
C -0.2034 0.0152 -0.3189
C -0.0610 -0.0926 -0.1408
C 0.0068 -0.0893 -0.0199
H 0.3976 -0.1036 0.2112
H 0.2426 -0.1698 0.2886
H 0.2720 0.0816 0.1158
H 0.0591 0.1253 0.2386
H -0.0706 -0.0716 0.2750
H -0.0725 0.2247 0.0770
H -0.1917 0.2189 -0.1389
H -0.1366 0.0480 -0.3988
H -0.2899 0.0813 -0.3191
H -0.2370 -0.0853 -0.3431
H -0.0581 -0.1822 -0.2014
H 0.0626 -0.1756 0.0140

N/C=N\C(=O)Cc1ccco1

19
N/C=N\C(=O)Cc1ccco1
N -0.2840 0.0264 -0.2303
C -0.3076 -0.0531 -0.1258
N -0.2264 -0.0866 -0.0297
C -0.0974 -0.0351 -0.0325
O -0.0500 0.0373 -0.1189
C -0.0157 -0.0809 0.0869
C 0.1162 -0.0149 0.0980
C 0.2434 -0.0560 0.0753
C 0.3277 0.0570 0.1012
C 0.2447 0.1575 0.1378
O 0.1153 0.1156 0.1369
H -0.3568 0.0451 -0.2964
H -0.1917 0.0668 -0.2385
H -0.4080 -0.0942 -0.1215
H -0.0026 -0.1888 0.0779
H -0.0759 -0.0648 0.1763
H 0.2734 -0.1542 0.0432
H 0.4348 0.0626 0.0934
H 0.2607 0.2598 0.1664